# Computed reaction enthalpies from bond strengths (gas phase, 298.15 K, bond dissociation enthalpies in kcal/mol, machine-learned potential, ±0.5 kcal/mol)

C=C(CF)C1CO1 + hydrogen bromide (Br) → C=C(Br)CF + ethylene oxide (C1CO1)
Broken: C-C in C=C(CF)C1CO1 107.0, Br-H in hydrogen bromide (Br) 87.2
Formed: C-Br in C=C(Br)CF 80.0, C-H in ethylene oxide (C1CO1) 103.9
ΔH = 194.2 - 183.9 = 10.3 kcal/mol